Computed bond dissociation enthalpies (isolated molecules, 298.15 K, some bonds left out, machine-learned potential, ±0.5 kcal/mol)

**NC(=O)c1ncccc1CO**

bond: radicals formed | bond dissociation enthalpy (kcal/mol)
N-H: [NH]C(=O)c1ncccc1CO + hydrogen atom, [H] | 116.6
C-H: NC(=O)c1nc[c]cc1CO + hydrogen atom, [H] | 113.6
C-H: NC(=O)c1ncc[c]c1CO + hydrogen atom, [H] | 112.6
C-H: NC(=O)c1n[c]ccc1CO + hydrogen atom, [H] | 108.3
O-H: NC(=O)c1ncccc1C[O] + hydrogen atom, [H] | 106.7
C-N: amino radical, [NH2] + O=[C]c1ncccc1CO | 106.5
C-C: NC(=O)c1[c]cccn1 + [CH2]O | 103.9
C-C: N[C]=O + OCc1[c]nccc1 | 101.6
C-O: [CH2]c1cccnc1C(N)=O + hydroxyl radical, [OH] | 85.6
C-H: NC(=O)c1ncccc1[CH]O + hydrogen atom, [H] | 77.8

**COC(Cc1ccc(Cl)cc1)OC**

C-H: COC(Cc1c[c]c(Cl)cc1)OC + hydrogen atom, [H] | 114.3
C-H: COC(Cc1[c]cc(Cl)cc1)OC + hydrogen atom, [H] | 112.7
C-C: [CH2]C(OC)OC + Clc1cc[c]cc1 | 104.8
C-Cl: COC(Cc1cc[c]cc1)OC + chlorine atom, [Cl] | 97.3
C-H: [CH2]OC(Cc1ccc(Cl)cc1)OC + hydrogen atom, [H] | 96.7
C-H: CO[C](Cc1ccc(Cl)cc1)OC + hydrogen atom, [H] | 96.2
C-H: COC([CH]c1ccc(Cl)cc1)OC + hydrogen atom, [H] | 91.3
C-O: methoxy radical, C[O] + CO[CH]Cc1ccc(Cl)cc1 | 88.9
C-O: methyl radical, [CH3] + COC([O])Cc1ccc(Cl)cc1 | 82.9
C-C: CO[CH]OC + [CH2]c1ccc(Cl)cc1 | 76.7

**O=[N+]([O-])c1ccc(CP(=O)(O)O)cc1**

O-P: O=[N+]([O-])c1ccc(C[P](=O)O)cc1 + hydroxyl radical, [OH] | 121.2
O-H: [O]P(=O)(O)Cc1ccc([N+](=O)[O-])cc1 + hydrogen atom, [H] | 115.7
C-H: O=[N+]([O-])c1[c]cc(CP(=O)(O)O)cc1 + hydrogen atom, [H] | 115.6
C-H: O=[N+]([O-])c1c[c]c(CP(=O)(O)O)cc1 + hydrogen atom, [H] | 114.4
C-C: O=[N+]([O-])c1cc[c]cc1 + [CH2]P(=O)(O)O | 104.4
C-H: O=[N+]([O-])c1ccc([CH]P(=O)(O)O)cc1 + hydrogen atom, [H] | 91.9
C-P: [CH2]c1ccc([N+](=O)[O-])cc1 + O=[P](O)O | 79.8
C-N: O=[N+][O-] + O=P(O)(O)Cc1cc[c]cc1 | 73.7

**CSN1CCOC(N)C1**

N-H: CSN1CCOC([NH])C1 + hydrogen atom, [H] | 102.9
C-H: CSN1C[CH]OC(N)C1 + hydrogen atom, [H] | 98.2
C-H: CSN1CCO[C](N)C1 + hydrogen atom, [H] | 95.6
C-H: [CH2]SN1CCOC(N)C1 + hydrogen atom, [H] | 94.2
C-H: CSN1[CH]COC(N)C1 + hydrogen atom, [H] | 93.8
C-H: CSN1[CH]C(N)OCC1 + hydrogen atom, [H] | 93.5
C-N: CSN1C[CH]OCC1 + amino radical, [NH2] | 91.4
N-S: C[S] + NC1C[N]CCO1 | 61.9
C-S: methyl radical, [CH3] + NC1CN([S])CCO1 | 58.5

**CCOC1N(C)c2c(N)nc(NO)nc2C1(O)Cl**

C-N: CCOC1N(C)c2[c]nc(NO)nc2C1(O)Cl + amino radical, [NH2] | 106.2
C-H: [CH2]COC1N(C)c2c(N)nc(NO)nc2C1(O)Cl + hydrogen atom, [H] | 103.2
C-H: C[CH]OC1N(C)c2c(N)nc(NO)nc2C1(O)Cl + hydrogen atom, [H] | 96.6
C-H: [CH2]N1c2c(N)nc(NO)nc2C(O)(Cl)C1OCC + hydrogen atom, [H] | 93.0
C-C: methyl radical, [CH3] + [CH2]OC1N(C)c2c(N)nc(NO)nc2C1(O)Cl | 89.9
C-N: CCOC1N(C)c2c(N)n[c]nc2C1(O)Cl + [NH]O | 87.9
C-O: ethyl radical, [CH2]C + CN1c2c(N)nc(NO)nc2C(O)(Cl)C1[O] | 86.1
N-H: CCOC1N(C)c2c([NH])nc(NO)nc2C1(O)Cl + hydrogen atom, [H] | 85.3
C-O: CCOC1[C](Cl)c2nc(NO)nc(N)c2N1C + hydroxyl radical, [OH] | 83.0
N-H: CCOC1N(C)c2c(N)nc([N]O)nc2C1(O)Cl + hydrogen atom, [H] | 77.4
O-H: CCOC1N(C)c2c(N)nc(N[O])nc2C1(O)Cl + hydrogen atom, [H] | 75.4
C-Cl: CCOC1[C](O)c2nc(NO)nc(N)c2N1C + chlorine atom, [Cl] | 65.9
C-N: CCOC1[N]c2c(N)nc(NO)nc2C1(O)Cl + methyl radical, [CH3] | 61.6
N-O: CCOC1N(C)c2c(N)nc([NH])nc2C1(O)Cl + hydroxyl radical, [OH] | 53.0

**N#CC=CC1CO1**

C-C: [C]#N + [CH]=CC1CO1 | 133.1
C-H: N#CC=[C]C1CO1 + hydrogen atom, [H] | 111.7
C-C: [CH]=CC#N + [CH]1CO1 | 110.5
C-H: N#C[C]=CC1CO1 + hydrogen atom, [H] | 107.6
C-H: N#CC=CC1[CH]O1 + hydrogen atom, [H] | 104.0
C-H: N#CC=C[C]1CO1 + hydrogen atom, [H] | 89.2